**Proton affinities (calculated, isolated molecules, 298.15 K, machine-learned potential, ±3 kJ/mol)**

**COC(=O)NC(=O)c1n[nH]nc1N(C)C1CCCCCCC1**

ion formed: atom | proton affinity (kJ/mol)
- COC(=O)NC(=O)c1n[nH]nc1[NH+](C)C1CCCCCCC1: N | 979
- COC(=O)NC(=[OH+])c1n[nH]nc1N(C)C1CCCCCCC1: O | 940
- COC(=[OH+])NC(=O)c1n[nH]nc1N(C)C1CCCCCCC1: O | 931
- COC(=O)NC(=O)c1n[nH][nH+]c1N(C)C1CCCCCCC1: N | 925
- COC(=O)NC(=O)c1[nH+][nH]nc1N(C)C1CCCCCCC1: N | 908

**COC(=O)NC1CCS1**

- COC(=[OH+])NC1CCS1: O | 859
- C[OH+]C(=O)NC1CCS1: O | 798